# Calculated tautomeric equilibria (isolated molecules, 298.15 K, from a machine-learned potential, ±0.6 kcal/mol)

| tautomer A | tautomer B | ΔH (A to B) (kcal/mol) | ΔG (A to B) (kcal/mol) |
| --- | --- | --- | --- |
| CC(C)c1cccc(NC(O)C=O)c1 | CC(C)c1cccc(NC(=O)CO)c1 | -16.8 | -17.0 |
| CC(C)c1cccc(NC(O)=CO)c1 | CC(C)c1cccc(NC(=O)CO)c1 | -23.4 | -23.5 |
| CC(C)c1cccc(N=C(O)CO)c1 | CC(C)c1cccc(NC(=O)CO)c1 | -11.1 | -11.3 |
| CC(C)c1cccc(NC(O)=CS(C)(=O)=O)c1 | CC(C)c1cccc(NC(=O)CS(C)(=O)=O)c1 | -14.7 | -15.1 |
| CC(C)c1cccc(N=C(O)CS(C)(=O)=O)c1 | CC(C)c1cccc(NC(=O)CS(C)(=O)=O)c1 | -12.7 | -13.1 |
| CC=C(O)Nc1cccc(-c2ccccc2)c1 | CCC(=O)Nc1cccc(-c2ccccc2)c1 | -23.6 | -24.0 |
| CCC(O)=Nc1cccc(-c2ccccc2)c1 | CCC(=O)Nc1cccc(-c2ccccc2)c1 | -10.5 | -10.8 |
| CC=C(O)Nc1cccc(Br)c1 | CCC(=O)Nc1cccc(Br)c1 | -23.5 | -24.1 |
| CCC(O)=Nc1cccc(Br)c1 | CCC(=O)Nc1cccc(Br)c1 | -11.1 | -11.3 |
| CC=C(O)Nc1cccc(C#N)c1 | CCC(=O)Nc1cccc(C#N)c1 | -23.1 | -23.6 |
| CCC(O)=Nc1cccc(C#N)c1 | CCC(=O)Nc1cccc(C#N)c1 | -10.2 | -10.6 |
| CCC(O)=Nc1cccc(C(=O)O)c1 | CCC(=O)Nc1cccc(C(=O)O)c1 | -10.6 | -11.0 |
| CC=C(O)Nc1cccc(C(=O)O)c1 | CCC(=O)Nc1cccc(C(=O)O)c1 | -24.5 | -24.6 |
| CC=C(O)Nc1cccc(C(C)(C)C)c1 | CCC(=O)Nc1cccc(C(C)(C)C)c1 | -23.5 | -23.6 |
| CCC(O)=Nc1cccc(C(C)(C)C)c1 | CCC(=O)Nc1cccc(C(C)(C)C)c1 | -10.6 | -11.1 |
| CC=C(O)Nc1cccc(C(F)(F)F)c1 | CCC(=O)Nc1cccc(C(F)(F)F)c1 | -23.2 | -23.7 |
| CCC(O)=Nc1cccc(C(F)(F)F)c1 | CCC(=O)Nc1cccc(C(F)(F)F)c1 | -11.4 | -11.6 |